Geometry (computed, gas phase, Å, at the energy minimum)

26
C6H10F3NO4S2
F -1.9041 2.5079 -0.7212
C -1.6918 1.4366 -1.4851
C -0.3396 1.4381 1.6791
O 1.3429 -3.1373 -1.1161
H 2.3333 -1.2710 0.4043
C 0.2123 -1.1728 0.1651
H -0.0832 -1.9675 0.8537
H -0.1327 0.6071 3.6361
C 0.5104 0.9494 2.8274
O -0.8802 -2.3253 -1.8870
H 0.2701 1.7902 0.8492
H 1.1002 1.7915 3.1892
F -1.3468 1.8623 -2.6926
H 1.9661 -1.5001 -2.8407
H 0.6345 -0.4580 -2.9082
O -0.6827 0.6697 -1.0231
H -1.8705 -0.7913 -0.1841
H 1.7539 0.3601 0.1333
N 1.2423 -1.0174 -2.3276
H -0.9402 2.2788 2.0235
O -1.2762 0.4576 1.2311
S 0.4284 -2.0713 -1.3735
S 1.6440 -0.4195 2.4377
C 1.5305 -0.5733 0.6433
F -2.8414 0.7795 -1.5798
C -0.9793 -0.2241 0.0661
SMILES: NS(=O)(=O)[C@H]1CSCCO[C@H]1OC(F)(F)F

17
C3H8N2O2S2
C 1.4804 -1.3212 -0.1136
N 1.2258 0.0697 0.2191
H -1.5333 -1.4997 0.3809
H -1.2123 -1.0568 2.0629
H 0.5929 2.0242 -1.5267
H 1.0775 -1.5380 -1.0986
H 2.5433 -1.5401 -0.0832
H 1.7961 0.3193 1.0163
S 0.6070 -2.3176 1.1396
N -0.3833 2.1610 -1.3033
C -0.1716 0.2035 0.6023
H -0.5527 2.9334 -0.6763
C -0.7726 -1.1479 1.0744
O -2.4088 1.1262 -0.3633
H -0.2823 0.9798 1.3571
S -1.1037 0.7802 -0.8240
O -0.9024 -0.1760 -1.8634
SMILES: NS(=O)(=O)[C@H]1CSCN1